## Computed electron affinities of radicals (gas phase, 298.15 K, machine-learned potential, ±1.7 kJ/mol)

radical	anion	electron affinity (kJ/mol)
CN=CC[NH]	CN=CC[NH-]	96.6